Computed conformers (isolated molecules, atoms numbered as in the SMILES, hydrogens last, from a machine-learned potential, ±0.4 kJ/mol):

O=C(O[C@]12CSCC[C@H]1C[C@@H]1SCCC[C@H]1C2)N1CCCN1

| conformer | shape | energy above the lowest (kJ/mol) |
| --- | --- | --- |
| 1 | O1-C2-O3-C4 11°; C2-O3-C4-C5 -68°; O1-C2-N18-C19 151°; O3 on C4 equatorial; C17 on C4 axial; C10 on C9 equatorial; O3 on C4 axial; C5 on C4 equatorial; C8 on C9 axial; S12 on C11 equatorial; C15 on C16 equatorial; C10 on C11 equatorial; C17 on C16 equatorial; hydrogen bond N22-H···O1 2.17 Å | 0.0 |
| 2 | O1-C2-O3-C4 -13°; C2-O3-C4-C5 71°; O1-C2-N18-C19 24°; O3 on C4 equatorial; C17 on C4 axial; C10 on C9 equatorial; O3 on C4 axial; C5 on C4 equatorial; C8 on C9 axial; S12 on C11 equatorial; C15 on C16 equatorial; C10 on C11 equatorial; C17 on C16 equatorial | 0.2 |
| 3 | O1-C2-O3-C4 5°; C2-O3-C4-C5 -62°; O1-C2-N18-C19 21° | 18.9 |
| 4 | O1-C2-O3-C4 1°; C2-O3-C4-C5 -62°; O1-C2-N18-C19 31° | 25.0 |

O=C(O[C@]12CSCC[C@@H]1C[C@H]1SCCC[C@H]1C2)N1CCCN1

| conformer | shape | energy above the lowest (kJ/mol) |
| --- | --- | --- |
| 1 | O1-C2-O3-C4 -1°; C2-O3-C4-C5 -58°; O1-C2-N18-C19 -17°; O3 on C4 axial; C17 on C4 equatorial; C10 on C9 equatorial; O3 on C4 axial; C5 on C4 equatorial; C8 on C9 equatorial; S12 on C11 axial; C15 on C16 equatorial; C10 on C11 equatorial; C17 on C16 axial | 0.0 |
| 2 | O1-C2-O3-C4 -12°; C2-O3-C4-C5 -55°; O1-C2-N18-C19 154°; O3 on C4 axial; C17 on C4 equatorial; C10 on C9 equatorial; O3 on C4 axial; C5 on C4 equatorial; C8 on C9 equatorial; S12 on C11 axial; C15 on C16 equatorial; C10 on C11 equatorial; C17 on C16 axial | 3.4 |
| 3 | O1-C2-O3-C4 -15°; C2-O3-C4-C5 -50°; O1-C2-N18-C19 21° | 17.5 |
| 4 | O1-C2-O3-C4 -4°; C2-O3-C4-C5 -57°; O1-C2-N18-C19 30° | 26.0 |
| 5 | O1-C2-O3-C4 -16°; C2-O3-C4-C5 -52°; O1-C2-N18-C19 149° | 27.2 |

O=C(O[C@]12CSCC[C@@H]1C[C@H]1SCCC[C@@H]1C2)N1CCCN1

| conformer | shape | energy above the lowest (kJ/mol) |
| --- | --- | --- |
| 1 | O1-C2-O3-C4 -13°; C2-O3-C4-C5 -53°; O1-C2-N18-C19 153° | 0.0 |
| 2 | O1-C2-O3-C4 -13°; C2-O3-C4-C5 -52°; O1-C2-N18-C19 145° | 17.4 |
| 3 | O1-C2-O3-C4 17°; C2-O3-C4-C5 -171°; O1-C2-N18-C19 34° | 18.4 |
| 4 | O1-C2-O3-C4 12°; C2-O3-C4-C5 -168°; O1-C2-N18-C19 -13° | 18.6 |
| 5 | O1-C2-O3-C4 24°; C2-O3-C4-C5 -169°; O1-C2-N18-C19 155° | 19.1 |

O=C(O[C@]12NCC[C@H]1[C@H]2NO)n1nnnc1F

| conformer | shape | energy above the lowest (kJ/mol) |
| --- | --- | --- |
| 1 | O1-C2-O3-C4 -3°; C2-O3-C4-N5 -74°; C8-C9-N10-O11 -90°; C9-N10-O11-H26 125°; O1-C2-N12-N13 -179° | 0.0 |
| 2 | O1-C2-O3-C4 6°; C2-O3-C4-N5 68°; C8-C9-N10-O11 168°; C9-N10-O11-H26 -128°; O1-C2-N12-N13 -179° | 1.9 |
| 3 | O1-C2-O3-C4 -4°; C2-O3-C4-N5 -74°; C8-C9-N10-O11 -90°; C9-N10-O11-H26 126°; O1-C2-N12-N13 -4° | 2.8 |
| 4 | O1-C2-O3-C4 6°; C2-O3-C4-N5 69°; C8-C9-N10-O11 129°; C9-N10-O11-H26 121°; O1-C2-N12-N13 -178° | 4.4 |

O=C(O[C@]12OCC[C@H]1CCCS2)[C@H]1CC[C@H]2CCCC[C@H]2C1

| conformer | shape | energy above the lowest (kJ/mol) |
| --- | --- | --- |
| 1 | O1-C2-O3-C4 -6°; C2-O3-C4-O5 -177°; O1-C2-C13-C14 119° | 0.0 |
| 2 | O1-C2-O3-C4 7°; C2-O3-C4-O5 54°; O1-C2-C13-C14 -108° | 15.2 |
| 3 | O1-C2-O3-C4 -1°; C2-O3-C4-O5 178°; O1-C2-C13-C14 131° | 16.5 |
| 4 | O1-C2-O3-C4 8°; C2-O3-C4-O5 -61°; O1-C2-C13-C14 -110° | 18.2 |
| 5 | O1-C2-O3-C4 -8°; C2-O3-C4-O5 -177°; O1-C2-C13-C14 -31° | 18.6 |

O=C(O[C@]12OCC[C@@H]1CCCS2)[C@H]1CC[C@H]2CCCC[C@@H]2C1

| conformer | shape | energy above the lowest (kJ/mol) |
| --- | --- | --- |
| 1 | O1-C2-O3-C4 5°; C2-O3-C4-O5 -65°; O1-C2-C13-C14 -128° | 0.0 |
| 2 | O1-C2-O3-C4 -4°; C2-O3-C4-O5 -64°; O1-C2-C13-C14 150° | 7.6 |
| 3 | O1-C2-O3-C4 -2°; C2-O3-C4-O5 -58°; O1-C2-C13-C14 127° | 18.7 |
| 4 | O1-C2-O3-C4 -2°; C2-O3-C4-O5 -59°; O1-C2-C13-C14 114° | 18.8 |
| 5 | O1-C2-O3-C4 1°; C2-O3-C4-O5 -59°; O1-C2-C13-C14 -105° | 19.1 |